## Calculated effects of one substituent (gas phase, 298.15 K, ±2 kJ/mol)

### Bond dissociation enthalpy

| substituent | molecule | product | bond dissociation enthalpy (kJ/mol) |
| --- | --- | --- | --- |
| phenyl | CN(C)c1ccc2nc(-c3ccccc3)[nH]c2c1 | CN(C)c1[c]cc2nc(-c3ccccc3)[nH]c2c1 + [H] | 465.2 |
| amino | CN(C)c1ccc2nc(N)[nH]c2c1 | CN(C)c1[c]cc2nc(N)[nH]c2c1 + [H] | 465.5 |
| methylsulfonyl | CN(C)c1ccc2nc(S(C)(=O)=O)[nH]c2c1 | CN(C)c1[c]cc2nc(S(C)(=O)=O)[nH]c2c1 + [H] | 465.7 |
| tert-butyl | CN(C)c1ccc2nc(C(C)(C)C)[nH]c2c1 | CN(C)c1[c]cc2nc(C(C)(C)C)[nH]c2c1 + [H] | 466.2 |
| bromo | CN(C)c1ccc2nc(Br)[nH]c2c1 | CN(C)c1[c]cc2nc(Br)[nH]c2c1 + [H] | 466.2 |

### Deprotonation enthalpy

| substituent | molecule | product | deprotonation enthalpy (kJ/mol) |
| --- | --- | --- | --- |
| formyl | CN(C)N1CCC(C=O)C1 | CN(C)N1CC[C-](C=O)C1 | 1514.9 |
| carboxy | CN(C)N1CCC(C(=O)O)C1 | CN(C)N1CC[C-](C(=O)O)C1 | 1535.4 |
| methylsulfonyl | CN(C)N1CCC(S(C)(=O)=O)C1 | CN(C)N1CC[C-](S(C)(=O)=O)C1 | 1540.7 |
| methoxycarbonyl | COC(=O)C1CCN(N(C)C)C1 | COC(=O)[C-]1CCN(N(C)C)C1 | 1546.0 |
| cyano | CN(C)N1CCC(C#N)C1 | CN(C)N1CC[C-](C#N)C1 | 1562.7 |

### Hydrolysis of the C(=O)-N bond with O

| substituent | molecule | product | reaction enthalpy (kJ/mol) |
| --- | --- | --- | --- |
| nitro | O=C(O)N(CO)[N+](=O)[O-] | O=C(O)O + O=[N+]([O-])NCO | -22.4 |
| methoxymethyl | COCN(CO)C(=O)O | COCNCO + O=C(O)O | 26.8 |
| dimethylphosphino | CP(C)N(CO)C(=O)O | CP(C)NCO + O=C(O)O | 27.2 |
| 2-oxopropyl | CC(=O)CN(CO)C(=O)O | CC(=O)CNCO + O=C(O)O | 36.9 |
| H | O=C(O)NCO | NCO + O=C(O)O | 37.0 |